Computed electron affinities of radicals (isolated molecules, 298.15 K, from a machine-learned potential, ±3 kJ/mol):

radical                           anion                              electron affinity (kJ/mol)
[NH]CCOC(=O)C(O)Cc1ccccc1         [NH-]CCOC(=O)C(O)Cc1ccccc1         127
NCCOC(=O)[C](O)Cc1ccccc1          NCCOC(=O)[C-](O)Cc1ccccc1          145
O=CC1CCCC(O)[N]1                  O=CC1CCCC(O)[N-]1                  163
COC(=O)c1c(N[O])ccc(C(CO)OC)c1CN  COC(=O)c1c(N[O-])ccc(C(CO)OC)c1CN  169
COC(=O)c1c([N]O)ccc(C(CO)OC)c1CN  COC(=O)c1c([N-]O)ccc(C(CO)OC)c1CN  180
O=C([CH]c1cccs1)NCc1ccco1         O=C([CH-]c1cccs1)NCc1ccco1         185
[CH2]S(=O)C(=N)CN(C)C             [CH2-]S(=O)C(=N)CN(C)C             198
O=C(O)[CH]c1cccc(COc2ccccc2)c1    O=C(O)[CH-]c1cccc(COc2ccccc2)c1    219
[O]C1CCCC(C=O)N1                  O=CC1CCCC([O-])N1                  227
C=CCN=C[CH]C=O                    C=CCN=C[CH-]C=O                    232
COC(=O)c1c(NO)ccc(C(C[O])OC)c1CN  COC(=O)c1c(NO)ccc(C(C[O-])OC)c1CN  244
NCCOC(=O)C([O])Cc1ccccc1          NCCOC(=O)C([O-])Cc1ccccc1          258
O=C(Cc1cccs1)[N]Cc1ccco1          O=C(Cc1cccs1)[N-]Cc1ccco1          298
[C]#Cc1cccc(Cl)n1                 [C-]#Cc1cccc(Cl)n1                 351
[O]C(=O)Cc1cccc(COc2ccccc2)c1     O=C([O-])Cc1cccc(COc2ccccc2)c1     364